**Calculated reaction energies (isolated molecules, 298.15 K, ±0.03 eV)**

reaction                                                                               type                                             reaction enthalpy (eV)
COC(=O)c1cccnc1C1CC1 + O ⇌ CO + O=C(O)c1cccnc1C1CC1                                    hydrolysis of the C(=O)-O bond                   0.215
COC(=O)c1cccnc1C1CC1 + C ⇌ COC=O + Cc1cccnc1C1CC1                                      exchange of groups with methane                  0.303
COC(=O)c1cccnc1C1CC1 + O[N+](=O)[O-] ⇌ COC(=O)c1c([N+](=O)[O-])ccnc1C1CC1 + O          nitration of the aromatic ring with nitric acid  -1.060
COC(=O)c1cccnc1C1CC1 + ClCl ⇌ COC(=O)c1c(Cl)ccnc1C1CC1 + Cl                            chlorination of the aromatic ring                -1.143
COC(=O)c1cccnc1CO ⇌ COC(=O)c1cccnc1C=O + [H][H]                                        loss of hydrogen from the alcohol                0.949
COC(=O)c1cccnc1CO + ClCl ⇌ COC(=O)c1c(Cl)ccnc1CO + Cl                                  chlorination of the aromatic ring                -1.070
COC(=O)c1cccnc1CO + ClCl ⇌ COC(=O)c1cccnc1C(O)Cl + Cl                                  chlorination of a saturated carbon               -1.405
COC(=O)c1cccnc1CO + ClCl ⇌ O=C(OCCl)c1cccnc1CO + Cl                                    chlorination of a saturated carbon               -1.149
COC(=O)c1cccnc1Cc1ccccc1 + C ⇌ COC(=O)c1cccnc1C + Cc1ccccc1                            exchange of groups with methane                  0.123
COC(=O)c1cccnc1Cc1ccccc1 + ClCl ⇌ O=C(OCCl)c1cccnc1Cc1ccccc1 + Cl                      chlorination of a saturated carbon               -1.226
COC(=O)c1cccnc1Cc1ccccc1 + O[N+](=O)[O-] ⇌ COC(=O)c1cccnc1Cc1cccc([N+](=O)[O-])c1 + O  nitration of the aromatic ring with nitric acid  -1.373
COC(=O)c1cccnc1Cc1ccccc1 + ClCl ⇌ COC(=O)c1cccnc1C(Cl)c1ccccc1 + Cl                    chlorination of a saturated carbon               -1.125